Proton affinities of CN(C)CCC=O (computed, gas phase, 298.15 K, ±0.4 kcal/mol):

| ion formed | atom | proton affinity (kcal/mol) |
| --- | --- | --- |
| C[NH+](C)CCC=O | N | 232.7 |